**Bond lengths and angles (calculated, gas phase, atoms numbered as in the SMILES, hydrogens last)**

**O=C(N[C@@H]1C[C@@H]2CCCN[C@H]2CS1)[C@H]1CCC[C@H]2NCC[C@H]2CO1**

bond	length (Å)
O1=C2	1.217
C2-N3	1.356
N3-C4	1.443
C4-C5	1.521
C5-C6	1.526
C6-C7	1.526
C7-C8	1.523
C8-C9	1.518
C9-N10	1.460
N10-C11	1.460
C11-C12	1.520
C12-S13	1.804
C2-C14	1.530
C14-C15	1.521
C15-C16	1.527
C16-C17	1.537
C17-C18	1.521
C18-N19	1.464
N19-C20	1.473
C20-C21	1.551
C21-C22	1.534
C22-C23	1.523
C23-O24	1.418
S13-C4	1.829
O24-C14	1.421
C11-C6	1.529
C22-C18	1.539
N3-H25	1.007
C4-H26	1.092
C5-H27	1.094
C5-H28	1.088
C6-H29	1.098
C7-H30	1.095
C7-H31	1.092
C8-H32	1.092
C8-H33	1.091
C9-H34	1.101
C9-H35	1.090
N10-H36	1.013
C11-H37	1.103
C12-H38	1.092
C12-H39	1.091
C14-H40	1.093
C15-H41	1.090
C15-H42	1.094
C16-H43	1.090
C16-H44	1.095
C17-H45	1.091
C17-H46	1.091
C18-H47	1.098
N19-H48	1.012
C20-H49	1.089
C20-H50	1.089
C21-H51	1.089
C21-H52	1.091
C22-H53	1.091
C23-H54	1.091
C23-H55	1.097

angle	value (degrees)
O1-C2-N3	125.6
O1-C2-C14	120.1
N3-C2-C14	114.3
C2-N3-C4	125.3
N3-C4-C5	114.2
N3-C4-S13	108.9
C5-C4-S13	111.6
C4-C5-C6	112.4
C5-C6-C7	110.3
C5-C6-C11	112.3
C7-C6-C11	109.9
C6-C7-C8	111.5
C7-C8-C9	110.0
C8-C9-N10	109.2

**O=C(N[C@@H]1C[C@H]2CCCS[C@@H]2C1)c1nsc2ccccc12**

bond	length (Å)
O1=C2	1.224
C2-N3	1.346
N3-C4	1.450
C4-C5	1.550
C5-C6	1.526
C6-C7	1.517
C7-C8	1.529
C8-C9	1.524
C9-S10	1.813
S10-C11	1.799
C11-C12	1.522
C2-C13	1.498
C13:N14	1.311
N14:S15	1.654
S15:C16	1.723
C16:C17	1.400
C17:C18	1.380
C18:C19	1.408
C19:C20	1.379
C20:C21	1.407
C12-C4	1.544
C21:C13	1.436
C11-C6	1.525
C21:C16	1.405
N3-H22	1.007
C4-H23	1.089
C5-H24	1.092
C5-H25	1.088
C6-H26	1.097
C7-H27	1.092
C7-H28	1.095
C8-H29	1.092
C8-H30	1.092
C9-H31	1.089
C9-H32	1.092
C11-H33	1.096
C12-H34	1.088
C12-H35	1.094
C17-H36	1.080
C18-H37	1.081
C19-H38	1.080
C20-H39	1.079

angle	value (degrees)
O1-C2-N3	123.8
O1-C2-C13	121.6
N3-C2-C13	114.6
C2-N3-C4	121.2
N3-C4-C5	113.3
N3-C4-C12	110.2
C5-C4-C12	105.8
C4-C5-C6	104.8
C5-C6-C7	117.0
C5-C6-C11	101.5
C7-C6-C11	112.6
C6-C7-C8	111.5
C7-C8-C9	113.0
C8-C9-S10	113.4